**Computed proton affinities (gas phase, 298.15 K, from a machine-learned potential, ±0.6 kcal/mol)**

O=C(O)CC(=O)C(=O)C(=O)O:

ion formed: atom | proton affinity (kcal/mol)
- O=C(O)C(=O)C(=O)CC(O)=[OH+]: O | 191.2
- O=C(O)CC(=O)C(=O)C(O)=[OH+]: O | 189.7
- O=C(O)CC(=[OH+])C(=O)C(=O)O: O | 187.2
- O=C(O)CC(=O)C(=O)C(=O)[OH2+]: O | 168.3

O=C(NCCO)OCc1ccccc1:

- OCCNC(=[OH+])OCc1ccccc1: O | 219.9
- O=C(NCCO)[OH+]Cc1ccccc1: O | 203.2

CC(C)(C)c1cccc(C(=O)CC=O)c1:

- CC(C)(C)c1cccc(C(=[OH+])CC=O)c1: O | 213.1

O=C(CB(O)O)N=CC(F)F:

- O=C(CB(O)O)[NH+]=CC(F)F: N | 206.8
- OB(O)CC(=[OH+])N=CC(F)F: O | 204.3
- O=C(CB(O)[OH2+])N=CC(F)F: O | 178.6